**Bond lengths and angles (computed, gas phase, atoms numbered as in the SMILES, hydrogens last)**

O=C(Nc1ccccn1)[C@@H]1CC[C@H]2CNCN[C@@H]2C1

bond     length (Å)
O1=C2    1.217
C2-N3    1.369
N3-C4    1.399
C4:C5    1.397
C5:C6    1.386
C6:C7    1.390
C7:C8    1.387
C8:N9    1.334
C2-C10   1.517
C10-C11  1.531
C11-C12  1.525
C12-C13  1.522
C13-C14  1.526
C14-N15  1.459
N15-C16  1.456
C16-N17  1.458
N17-C18  1.459
C18-C19  1.518
N9:C4    1.333
C19-C10  1.532
C18-C13  1.530

angle       value (degrees)
O1-C2-N3    123.7
O1-C2-C10   121.6
N3-C2-C10   114.6
C2-N3-C4    128.9
N3-C4-C5    123.7
N3-C4-N9    112.5
C5-C4-N9    123.8
C4-C5-C6    117.2
C5-C6-C7    119.9
C6-C7-C8    117.9
C7-C8-N9    123.5
C8-N9-C4    117.6
C2-C10-C11  109.7
C2-C10-C19  108.9

O=C(Nc1ccccn1)[C@@H]1CCC[C@H](NO)C1

bond     length (Å)
O1=C2    1.217
C2-N3    1.369
N3-C4    1.398
C4:C5    1.397
C5:C6    1.386
C6:C7    1.390
C7:C8    1.387
C8:N9    1.334
C2-C10   1.516
C10-C11  1.527
C11-C12  1.524
C12-C13  1.525
C13-C14  1.522
C14-N15  1.461
N15-O16  1.441
C14-C17  1.525
N9:C4    1.333
C17-C10  1.533

angle       value (degrees)
O1-C2-N3    123.7
O1-C2-C10   121.9
N3-C2-C10   114.4
C2-N3-C4    128.9
N3-C4-C5    123.7
N3-C4-N9    112.5
C5-C4-N9    123.8
C4-C5-C6    117.3
C5-C6-C7    119.9
C6-C7-C8    117.9
C7-C8-N9    123.5
C8-N9-C4    117.6
C2-C10-C11  110.3
C2-C10-C17  108.8

O=C(Nc1ccccn1)[C@@H]1CCCc2ccc3ccccc3c21

bond     length (Å)
O1=C2    1.218
C2-N3    1.365
N3-C4    1.397
C4:C5    1.397
C5:C6    1.386
C6:C7    1.390
C7:C8    1.387
C8:N9    1.334
C2-C10   1.527
C10-C11  1.539
C11-C12  1.517
C12-C13  1.519
C13-C14  1.508
C14:C15  1.419
C15:C16  1.364
C16:C17  1.417
C17:C18  1.415
C18:C19  1.371
C19:C20  1.409
C20:C21  1.373
C21:C22  1.419
C22:C23  1.436
N9:C4    1.333
C23-C10  1.515
C23:C14  1.380
C22:C17  1.419

angle       value (degrees)
O1-C2-N3    124.2
O1-C2-C10   121.2
N3-C2-C10   114.4
C2-N3-C4    128.8
N3-C4-C5    123.6
N3-C4-N9    112.6
C5-C4-N9    123.7
C4-C5-C6    117.3
C5-C6-C7    119.9
C6-C7-C8    117.9
C7-C8-N9    123.6
C8-N9-C4    117.6
C2-C10-C11  106.0
C2-C10-C23  114.4

O=C(Nc1ccccn1)N[C@@H]1CC[C@@H]2NCC[C@@H]2CO1

bond     length (Å)
O1=C2    1.217
C2-N3    1.373
N3-C4    1.394
C4:C5    1.399
C5:C6    1.385
C6:C7    1.391
C7:C8    1.386
C8:N9    1.334
C2-N10   1.381
N10-C11  1.444
C11-C12  1.522
C12-C13  1.525
C13-C14  1.526
C14-N15  1.462
N15-C16  1.462
C16-C17  1.535
C17-C18  1.547
C18-C19  1.519
C19-O20  1.423
N9:C4    1.334
O20-C11  1.416
C18-C14  1.537

angle        value (degrees)
O1-C2-N3     125.2
O1-C2-N10    121.6
N3-C2-N10    113.1
C2-N3-C4     127.2
N3-C4-C5     123.9
N3-C4-N9     112.6
C5-C4-N9     123.5
C4-C5-C6     117.5
C5-C6-C7     119.9
C6-C7-C8     117.7
C7-C8-N9     123.7
C8-N9-C4     117.7
C2-N10-C11   124.5
N10-C11-C12  108.9

O=C(Nc1ccccn1)N[C@@H]1CC[C@@H]2NCC[C@H]2CO1

bond     length (Å)
O1=C2    1.218
C2-N3    1.399
N3-C4    1.383
C4:C5    1.406
C5:C6    1.377
C6:C7    1.396
C7:C8    1.380
C8:N9    1.341
C2-N10   1.354
N10-C11  1.431
C11-C12  1.523
C12-C13  1.534
C13-C14  1.519
C14-N15  1.465
N15-C16  1.473
C16-C17  1.552
C17-C18  1.531
C18-C19  1.513
C19-O20  1.420
N9:C4    1.330
O20-C11  1.420
C18-C14  1.535

angle        value (degrees)
O1-C2-N3     118.7
O1-C2-N10    124.8
N3-C2-N10    116.5
C2-N3-C4     132.1
N3-C4-C5     118.0
N3-C4-N9     119.5
C5-C4-N9     122.5
C4-C5-C6     118.6
C5-C6-C7     119.3
C6-C7-C8     117.7
C7-C8-N9     123.9
C8-N9-C4     117.9
C2-N10-C11   118.9
N10-C11-C12  109.2

O=C(Nc1ccccn1)N[C@@H]1CC[C@H]2NCC[C@H]2CO1

bond     length (Å)
O1=C2    1.217
C2-N3    1.374
N3-C4    1.393
C4:C5    1.399
C5:C6    1.384
C6:C7    1.391
C7:C8    1.386
C8:N9    1.335
C2-N10   1.379
N10-C11  1.435
C11-C12  1.525
C12-C13  1.527
C13-C14  1.526
C14-N15  1.462
N15-C16  1.461
C16-C17  1.535
C17-C18  1.547
C18-C19  1.520
C19-O20  1.421
N9:C4    1.334
O20-C11  1.424
C18-C14  1.537

angle        value (degrees)
O1-C2-N3     125.3
O1-C2-N10    121.6
N3-C2-N10    113.0
C2-N3-C4     127.1
N3-C4-C5     123.8
N3-C4-N9     112.7
C5-C4-N9     123.5
C4-C5-C6     117.5
C5-C6-C7     119.9
C6-C7-C8     117.7
C7-C8-N9     123.7
C8-N9-C4     117.7
C2-N10-C11   124.9
N10-C11-C12  110.3